**Computed reaction enthalpies from bond strengths (gas phase, 298.15 K, bond dissociation enthalpies in kcal/mol, from a machine-learned potential, ±0.7 kcal/mol)**

CC(=O)Nc1cccc(C=CCC(C)(C)C)c1 + hydrogen sulfide, S -> methanethiol, CS + CC(=O)Nc1cccc(C=CCC(C)C)c1; broken C-C in CC(=O)Nc1cccc(C=CCC(C)(C)C)c1 87.6, S-H in hydrogen sulfide, S 90.9; formed C-S in methanethiol, CS 74.4, C-H in CC(=O)Nc1cccc(C=CCC(C)C)c1 97.2; ΔH 178.5 - 171.6 = 6.9 kcal/mol

CC(=O)Nc1cccc(C=CCC(F)(F)F)c1 + ammonia, N -> Nc1cccc(C=CCC(F)(F)F)c1 + acetamide, CC(N)=O; broken C-N in CC(=O)Nc1cccc(C=CCC(F)(F)F)c1 110.0, N-H in ammonia, N 107.2; formed C-N in Nc1cccc(C=CCC(F)(F)F)c1 104.4, N-H in acetamide, CC(N)=O 111.6; ΔH 217.2 - 216.0 = 1.2 kcal/mol

CC(=O)Nc1cccc(C=CCC=O)c1 + bromine, BrBr -> CC(=O)Nc1cccc(Br)c1 + O=CCC=CBr; broken C-C in CC(=O)Nc1cccc(C=CCC=O)c1 116.7, Br-Br in bromine, BrBr 46.0; formed C-Br in CC(=O)Nc1cccc(Br)c1 81.9, C-Br in O=CCC=CBr 81.3; ΔH 162.7 - 163.2 = -0.5 kcal/mol

CC(=O)Nc1cccc(C=CCOC(C)=O)c1 + chlorine, ClCl -> CC(=O)Nc1cc(Cl)cc(C=CCOC(C)=O)c1 + hydrogen chloride, Cl; broken C-H in CC(=O)Nc1cccc(C=CCOC(C)=O)c1 112.7, Cl-Cl in chlorine, ClCl 57.8; formed C-Cl in CC(=O)Nc1cc(Cl)cc(C=CCOC(C)=O)c1 96.7, H-Cl in hydrogen chloride, Cl 103.0; ΔH 170.5 - 199.7 = -29.2 kcal/mol